Reaction energies (computed, isolated molecules, 298.15 K, machine-learned potential, ±2 kJ/mol)

reaction: ΔH (kJ/mol), Gibbs energy of reaction (kJ/mol), log10 K
- Cc1ccc(PCC=O)cc1 + CN = CN=CCPc1ccc(C)cc1 + O: -20.5, -14.1, 2.5
- N=CCF + C = C=N + CCF: 22.9, 15.5, -2.7
- C=NCS(C)(=O)=O + ClCl = C=NC(Cl)S(C)(=O)=O + Cl: -110.7, -107.0, 18.7